**Bonds broken and formed (calculated, isolated molecules, 298.15 K, bond dissociation enthalpies in kcal/mol, ±0.5 kcal/mol)**

CCc1nc(C(C)=O)cs1 + S (hydrogen sulfide) → CC(=O)S + CCc1nccs1; broken C-C in CCc1nc(C(C)=O)cs1 100.9, S-H in S (hydrogen sulfide) 90.9; formed C-S in CC(=O)S 74.1, C-H in CCc1nccs1 114.2; ΔH 191.8 - 188.3 = 3.5 kcal/mol

Nc1ccc(C2CCCO2)cc1 + Cl (hydrogen chloride) → NCl + c1ccc(C2CCCO2)cc1; broken N-C in Nc1ccc(C2CCCO2)cc1 103.9, Cl-H in Cl (hydrogen chloride) 103.0; formed N-Cl in NCl 61.3, C-H in c1ccc(C2CCCO2)cc1 112.9; ΔH 206.9 - 174.2 = 32.7 kcal/mol